Vibrations (calculated, gas phase, harmonic)

**CC(C)COC(=O)c1cccc(S)c1, C11H14O2S**

Frequencies (harmonic, cm-1): 26, 40, 51, 80, 123, 139, 154, 192, 218, 225, 241, 267, 307, 356, 375, 410, 423, 430, 472, 511, 551, 671, 690, 753, 760, 823, 840, 845, 918, 930, 936, 936, 938, 964, 987, 999, 1015, 1027, 1109, 1125, 1157, 1163, 1188, 1205, 1210, 1294, 1311, 1324, 1338, 1347, 1383, 1408, 1416, 1431, 1463, 1489, 1496, 1502, 1510, 1512, 1519, 1624, 1642, 1773, 2719, 3028, 3030, 3054, 3069, 3100, 3106, 3119, 3122, 3129, 3183, 3199, 3201, 3227
Zero-point energy: 597 kJ/mol
Entropy at 298.15 K (vibrations below 60 cm^-1 counted as 60): 507.7 J/(mol K)
Rotational constants (GHz): 1.552, 0.249, 0.228

**CN(C)[C@H](NO)C(=O)O, C4H10N2O3**

Frequencies (harmonic, cm-1): 76, 124, 172, 201, 232, 244, 273, 297, 348, 381, 445, 529, 588, 617, 660, 760, 836, 852, 872, 952, 1008, 1071, 1095, 1122, 1137, 1198, 1214, 1242, 1314, 1335, 1390, 1417, 1437, 1447, 1481, 1489, 1503, 1506, 1513, 1528, 1825, 3011, 3028, 3039, 3095, 3106, 3131, 3136, 3494, 3498, 3675
Zero-point energy: 418 kJ/mol
Entropy at 298.15 K (vibrations below 60 cm^-1 counted as 60): 393.7 J/(mol K)
Rotational constants (GHz): 2.103, 1.488, 1.128